**Computed effects of one substituent (isolated molecules, 298.15 K, from a machine-learned potential, ±0.5 kcal/mol)**

**Bond dissociation enthalpy**

substituent    molecule                    product                              bond dissociation enthalpy (kcal/mol)
methoxymethyl  COCCC(O)(OC)N(C)C           COC[CH]C(O)(OC)N(C)C + [H]           102.1
nitro          COC(O)(C[N+](=O)[O-])N(C)C  COC(O)([CH][N+](=O)[O-])N(C)C + [H]  101.0
chloro         COC(O)(CCl)N(C)C            COC(O)([CH]Cl)N(C)C + [H]            99.2
vinyl          C=CCC(O)(OC)N(C)C           C=C[CH]C(O)(OC)N(C)C + [H]           86.9
H              COC(C)(O)N(C)C              [CH2]C(O)(OC)N(C)C + [H]             103.1

**Deprotonation enthalpy**

substituent      molecule             product                  deprotonation enthalpy (kcal/mol)
carboxy          NC(CF)CC(=O)O        NC([CH-]C(=O)O)CF        359.3
carbamoyl        NC(=O)CC(N)CF        NC(=O)[CH-]C(N)CF        365.8
nitro            NC(CF)C[N+](=O)[O-]  NC([CH-][N+](=O)[O-])CF  347.8
methoxycarbonyl  COC(=O)CC(N)CF       COC(=O)[CH-]C(N)CF       362.4
acetyl           CC(=O)CC(N)CF        CC(=O)[CH-]C(N)CF        359.5

substituent    molecule                             product                                  deprotonation enthalpy (kcal/mol)
H              CSCC(=O)CCO                          CS[CH-]C(=O)CCO                          347.0
cyano          CSCC(=O)CC(O)C#N                     CS[CH-]C(=O)CC(O)C#N                     335.6
nitro          CSCC(=O)CC(O)[N+](=O)[O-]            CS[CH-]C(=O)CC(O)[N+](=O)[O-]            335.5
4-nitrophenyl  CSCC(=O)CC(O)c1ccc([N+](=O)[O-])cc1  CS[CH-]C(=O)CC(O)c1ccc([N+](=O)[O-])cc1  336.7
silyl          CSCC(=O)CC(O)[SiH3]                  CS[CH-]C(=O)CC(O)[SiH3]                  343.6